# Vibrations of CCCc1cccc(S)c1Cl, C9H11ClS, calculated (isolated molecules, harmonic)

Frequencies (harmonic, cm-1): 59, 62, 98, 112, 144, 224, 234, 240, 284, 293, 310, 393, 436, 495, 512, 550, 627, 733, 748, 754, 791, 871, 887, 908, 920, 944, 986, 1061, 1065, 1102, 1122, 1128, 1178, 1216, 1251, 1277, 1305, 1320, 1335, 1390, 1417, 1457, 1487, 1493, 1502, 1507, 1516, 1617, 1624, 2728, 3034, 3036, 3046, 3073, 3094, 3110, 3117, 3180, 3188, 3207
Zero-point energy: 109.8 kcal/mol
Entropy at 298.15 K (vibrations below 60 cm^-1 counted as 60): 450.5 J/(mol K)
Rotational constants (GHz): 1.326, 0.565, 0.416